Dissociation curves, computed (isolated molecules, molecules kept rigid in the shapes that they have in contact, zero with the same shapes far apart, from a machine-learned potential, ±0.1 kcal/mol):

C=C(C)C(Cl)Cl and chloroform, ClC(Cl)Cl, Cl···H:

distance (Å): interaction energy (kcal/mol)
2.30: -3.0
2.50: -4.3
2.70: -4.7
2.90: -4.5
3.10: -4.0
3.40: -3.3
3.70: -2.6
4.20: -1.7
4.70: -1.0
5.70: -0.3
6.70: -0.1
8.70: 0.0

NCCCN and tetrahydrofuran, C1CCOC1, C···O:

3.13: -1.9
3.33: -3.9
3.53: -4.4
3.73: -4.1
3.93: -3.6
4.23: -2.8
4.53: -2.1
5.03: -1.3
5.53: -0.8
6.53: -0.3
7.53: -0.2
9.53: -0.1

methylammonium, C[NH3+] and bromomethane, CBr, H···Br:

1.92: -7.3
2.12: -11.5
2.32: -12.4
2.52: -11.9
2.72: -10.7
3.02: -8.8
3.32: -7.1
3.82: -5.0
4.32: -3.7
5.32: -2.2
6.32: -1.4
8.32: -0.7

C=NC[S@@](C)=O and ethanol, CCO, N···H:

1.55: -3.4
1.75: -7.7
1.95: -8.6
2.15: -8.1
2.35: -7.1
2.65: -5.4
2.95: -4.0
3.45: -2.4
3.95: -1.4
4.95: -0.6
5.95: -0.3
7.95: -0.1